Calculated enthalpies of homolysis (gas phase, 298.15 K, machine-learned potential, ±2 kJ/mol)

N#CCC(=O)CC(=O)[SiH3]

bond	radicals formed	enthalpy of homolysis (kJ/mol)
C-C	[CH2]C(=O)CC#N + O=[C][SiH3]	284.5
C-Si	N#CCC(=O)C[C]=O + [SiH3]	300.2
C-C	[CH2]C#N + O=[C]CC(=O)[SiH3]	315.6
C-C	N#CC[C]=O + [CH2]C(=O)[SiH3]	329.0
Si-H	N#CCC(=O)CC(=O)[SiH2] + [H]	373.3
C-H	N#C[CH]C(=O)CC(=O)[SiH3] + [H]	377.7
C-H	N#CCC(=O)[CH]C(=O)[SiH3] + [H]	386.4
C-C	[C]#N + [CH2]C(=O)CC(=O)[SiH3]	468.7

C=C(COC=CC1CC1)OC

bond	radicals formed	enthalpy of homolysis (kJ/mol)
C-O	[CH2]C(=C)OC + [O]C=CC1CC1	195.5
C-O	C=C([O])COC=CC1CC1 + [CH3]	262.6
C-H	C=C([CH]OC=CC1CC1)OC + [H]	369.0
C-H	C=C(COC=C[C]1CC1)OC + [H]	401.8
C-C	C=[C]OC + [CH2]OC=CC1CC1	412.4
C-H	[CH2]OC(=C)COC=CC1CC1 + [H]	414.8
C-O	C=C(C[O])OC + [CH]=CC1CC1	414.9
C-O	C=[C]COC=CC1CC1 + C[O]	422.5
C-H	C=C(COC=[C]C1CC1)OC + [H]	452.7
C-H	C=C(COC=CC1[CH]C1)OC + [H]	457.0
C-H	C=C(CO[C]=CC1CC1)OC + [H]	458.5
C-C	[CH]=COCC(=C)OC + [CH]1CC1	466.4
C-H	[CH]=C(COC=CC1CC1)OC + [H]	483.3

CSCC(=O)Nc1cccc(C)c1

bond	radicals formed	enthalpy of homolysis (kJ/mol)
C-S	C[S] + [CH2]C(=O)Nc1cccc(C)c1	296.8
C-S	[CH3] + Cc1cccc(NC(=O)C[S])c1	312.7
C-C	[CH2]SC + Cc1cccc(N[C]=O)c1	340.6
C-N	CSC[C]=O + Cc1cccc([NH])c1	357.8
C-H	CS[CH]C(=O)Nc1cccc(C)c1 + [H]	374.5
C-H	[CH2]c1cccc(NC(=O)CSC)c1 + [H]	375.4
C-H	[CH2]SCC(=O)Nc1cccc(C)c1 + [H]	397.7
N-H	CSCC(=O)[N]c1cccc(C)c1 + [H]	407.9
C-C	CSCC(=O)Nc1c[c]ccc1 + [CH3]	431.9
C-N	CSCC([NH])=O + Cc1c[c]ccc1	468.6
C-H	CSCC(=O)Nc1c[c]cc(C)c1 + [H]	470.8
C-H	CSCC(=O)Nc1[c]c(C)ccc1 + [H]	473.7
C-H	CSCC(=O)Nc1cc[c]c(C)c1 + [H]	473.7
C-H	CSCC(=O)Nc1[c]ccc(C)c1 + [H]	475.1